**Conformers of CC[C@@]12CC[C@H]1CC[C@](NC(=O)C1CCCCC1)(OC)C2 (computed, isolated molecules, atoms numbered as in the SMILES, hydrogens last, from a machine-learned potential, ±0.004 eV)**

conformer  shape                                                                                                                                                                                                                        energy above the lowest (eV)
1          C1-C2-C3-C4 73°; C8-C9-N10-C11 167°; C9-N10-C11-O12 -4°; N10-C11-C13-C14 -129°; C8-C9-O19-C20 174°; C2 on C3 axial; C4 on C3 equatorial; C5 on C6 equatorial; N10 on C9 axial; O19 on C9 equatorial; C11 on C13 equatorial   0.000
2          C1-C2-C3-C4 -42°; C8-C9-N10-C11 -53°; C9-N10-C11-O12 3°; N10-C11-C13-C14 -96°; C8-C9-O19-C20 171°; C2 on C3 axial; C4 on C3 equatorial; C5 on C6 equatorial; N10 on C9 axial; O19 on C9 equatorial; C11 on C13 equatorial    0.214
3          C1-C2-C3-C4 -113°; C8-C9-N10-C11 169°; C9-N10-C11-O12 -8°; N10-C11-C13-C14 126°; C8-C9-O19-C20 174°; C2 on C3 axial; C4 on C3 equatorial; C5 on C6 equatorial; N10 on C9 axial; O19 on C9 equatorial; C11 on C13 equatorial  0.328
4          C1-C2-C3-C4 76°; C8-C9-N10-C11 63°; C9-N10-C11-O12 13°; N10-C11-C13-C14 -162°; C8-C9-O19-C20 -174°                                                                                                                           0.329
5          C1-C2-C3-C4 75°; C8-C9-N10-C11 65°; C9-N10-C11-O12 12°; N10-C11-C13-C14 103°; C8-C9-O19-C20 -175°                                                                                                                            0.361